# Enthalpies of isomers (computed, isolated molecules, 298.15 K, machine-learned potential, ±0.3 kcal/mol)

## C4H10N2O2

{"isomer": "CN(C)NCC(=O)O", "enthalpy_above_the_lowest_of_these_kcal_per_mol": 35.9}
{"isomer": "COCNC(=O)CN", "enthalpy_above_the_lowest_of_these_kcal_per_mol": 18.9}
{"isomer": "CCNC(=O)[C@H](N)O", "enthalpy_above_the_lowest_of_these_kcal_per_mol": 1.9}
{"isomer": "C[C@H](N)C(=O)OCN", "enthalpy_above_the_lowest_of_these_kcal_per_mol": 8.4}
{"isomer": "NCC(=O)NCCO", "enthalpy_above_the_lowest_of_these_kcal_per_mol": 10.0}
{"isomer": "CCNC(=O)NCO", "enthalpy_above_the_lowest_of_these_kcal_per_mol": 0.0}
{"isomer": "C[C@H](N)C(=O)NCO", "enthalpy_above_the_lowest_of_these_kcal_per_mol": 4.7}
{"isomer": "CCOC(=O)C(N)N", "enthalpy_above_the_lowest_of_these_kcal_per_mol": 11.1}

## C4H5FO2

{"isomer": "O=C(F)C[C@H]1CO1", "enthalpy_above_the_lowest_of_these_kcal_per_mol": 17.5}
{"isomer": "O=C/C=C(\\O)CF", "enthalpy_above_the_lowest_of_these_kcal_per_mol": 9.0}
{"isomer": "O=C(O)C/C=C\\F", "enthalpy_above_the_lowest_of_these_kcal_per_mol": 0.0}